**Electron affinities of radicals (computed, gas phase, 298.15 K, ±2 kJ/mol)**

radical,anion,electron affinity (kJ/mol)
O=C([CH]O)CCc1ccccc1,O=C([CH-]O)CCc1ccccc1,158
O=C([CH]O)CC1CO1,O=C([CH-]O)CC1CO1,162
O=C([CH]S)CC1CC1,O=C([CH-]S)CC1CC1,172
O=C([CH]O)CS,O=C([CH-]O)CS,176
O=C([CH]O)CC(F)(F)F,O=C([CH-]O)CC(F)(F)F,180
O=C([CH]S)CCc1ccccc1,O=C([CH-]S)CCc1ccccc1,181
O=C([CH]O)COC(F)(F)F,O=C([CH-]O)COC(F)(F)F,183
O=C([CH]C1CC1)CS,O=C([CH-]C1CC1)CS,194
[O]OCC(=O)Cc1ccccc1,O=C(CO[O-])Cc1ccccc1,197
O=C([CH]S)CCl,O=C([CH-]S)CCl,199
O=C([CH]S)CO,O=C([CH-]S)CO,205
O=C([CH]S)CC(F)(F)F,O=C([CH-]S)CC(F)(F)F,206
O=C([CH]S)CBr,O=C([CH-]S)CBr,206
O=C([CH]Cc1ccccc1)CO,O=C([CH-]Cc1ccccc1)CO,221
[O]OCC(=O)CC(F)(F)F,O=C(CO[O-])CC(F)(F)F,224
O=C([CH]Cc1ccccc1)CS,O=C([CH-]Cc1ccccc1)CS,225
O=C([CH]C1CO1)CO,O=C([CH-]C1CO1)CO,235
O=C([CH]Cl)CS,O=C([CH-]Cl)CS,236
O=C([CH]Br)CS,O=C([CH-]Br)CS,242
[O]CC(=O)CCc1ccccc1,O=C(C[O-])CCc1ccccc1,246
O=C([CH]OC(F)(F)F)CO,O=C([CH-]OC(F)(F)F)CO,246
O=C(C[S])CC1CC1,O=C(C[S-])CC1CC1,246
[O]CC(=O)CC1CO1,O=C(C[O-])CC1CO1,249
O=C(C[S])CCc1ccccc1,O=C(C[S-])CCc1ccccc1,252
[O]CC(=O)CS,O=C(C[O-])CS,254
O=C([CH]c1ccccc1)COO,O=C([CH-]c1ccccc1)COO,255
O=C(C[S])CCl,O=C(C[S-])CCl,267
[O]CC(=O)CC(F)(F)F,O=C(C[O-])CC(F)(F)F,268
O=C(C[S])CBr,O=C(C[S-])CBr,271
[O]CC(=O)COC(F)(F)F,O=C(C[O-])COC(F)(F)F,274
O=C(C[S])CC(F)(F)F,O=C(C[S-])CC(F)(F)F,275
O=C([CH]C(F)(F)F)COO,O=C([CH-]C(F)(F)F)COO,279
O=C(CO)C[S],O=C(CO)C[S-],279
O=C([CH]C(F)(F)F)CS,O=C([CH-]C(F)(F)F)CS,301
O=C([CH]C(F)(F)F)CO,O=C([CH-]C(F)(F)F)CO,302